Computed electron affinities of radicals (gas phase, 298.15 K, machine-learned potential, ±0.6 kcal/mol)

radical	anion	electron affinity (kcal/mol)
[NH]C(=O)c1ccc2cccnc2c1	[NH-]C(=O)c1ccc2cccnc2c1	73.5